Conformers (computed, isolated molecules, atoms numbered as in the SMILES, hydrogens last, from a machine-learned potential, ±0.1 kcal/mol):

CSc1ccc(NC(=O)c2ccc(C(N)=O)cc2)cn1:

conformer	shape	energy above the lowest (kcal/mol)
1	C1-S2-C3-C4 -179°; C5-C6-N7-C8 13°; C6-N7-C8-O9 0°; N7-C8-C10-C11 28°; C12-C13-C14-N15 162°	0.00
2	C1-S2-C3-C4 -180°; C5-C6-N7-C8 14°; C6-N7-C8-O9 -1°; N7-C8-C10-C11 -152°; C12-C13-C14-N15 -158°	0.41
3	C1-S2-C3-C4 -180°; C5-C6-N7-C8 169°; C6-N7-C8-O9 0°; N7-C8-C10-C11 153°; C12-C13-C14-N15 19°	0.80
4	C1-S2-C3-C4 -180°; C5-C6-N7-C8 -174°; C6-N7-C8-O9 1°; N7-C8-C10-C11 25°; C12-C13-C14-N15 -163°	0.89
5	C1-S2-C3-C4 -180°; C5-C6-N7-C8 169°; C6-N7-C8-O9 0°; N7-C8-C10-C11 -29°; C12-C13-C14-N15 19°	1.38

CC(=O)CN(CN)CC(=O)Nc1ncon1:

conformer	shape	energy above the lowest (kcal/mol)
1	C1-C2-C4-N5 -178°; C2-C4-N5-C6 153°; C4-N5-C6-N7 -63°; N5-C6-N7-H24 170°; C4-N5-C8-C9 145°; hydrogen bond N11-H···O3 2.15 Å	0.00
2	C1-C2-C4-N5 179°; C2-C4-N5-C6 -75°; C4-N5-C6-N7 165°; N5-C6-N7-H24 165°; C4-N5-C8-C9 -78°	0.95
3	C1-C2-C4-N5 -176°; C2-C4-N5-C6 74°; C4-N5-C6-N7 61°; N5-C6-N7-H24 -153°; C4-N5-C8-C9 77°	1.08
4	C1-C2-C4-N5 -153°; C2-C4-N5-C6 90°; C4-N5-C6-N7 -55°; N5-C6-N7-H24 173°; C4-N5-C8-C9 75°; hydrogen bond N11-H···O3 2.18 Å	1.29
5	C1-C2-C4-N5 -53°; C2-C4-N5-C6 -64°; C4-N5-C6-N7 -62°; N5-C6-N7-H24 -63°; C4-N5-C8-C9 -160°	2.04

CC(=O)c1cccc(COC#N)c1C(C)(C)C:

conformer	shape	energy above the lowest (kcal/mol)
1	C1-C2-C4-C5 65°; C7-C8-C9-O10 -89°; C8-C9-O10-C11 65°; C8-C13-C14-C15 -38°	0.00
2	C1-C2-C4-C5 -68°; C7-C8-C9-O10 -112°; C8-C9-O10-C11 63°; C8-C13-C14-C15 24°	0.18
3	C1-C2-C4-C5 -67°; C7-C8-C9-O10 -113°; C8-C9-O10-C11 -177°; C8-C13-C14-C15 -96°	0.76
4	C1-C2-C4-C5 -62°; C7-C8-C9-O10 -29°; C8-C9-O10-C11 -68°; C8-C13-C14-C15 37°	1.08
5	C1-C2-C4-C5 62°; C7-C8-C9-O10 29°; C8-C9-O10-C11 -180°; C8-C13-C14-C15 -152°	1.23

ClC[C@H]1CN1c1ccc(Cl)cc1:

conformer	shape	energy above the lowest (kcal/mol)
1	Cl1-C2-C3-C4 -163°; C4-N5-C6-C7 -41°	0.00
2	Cl1-C2-C3-C4 88°; C4-N5-C6-C7 142°	0.20